Calculated conformers (gas phase, atoms numbered as in the SMILES, hydrogens last, from a machine-learned potential, ±0.1 kcal/mol)

Nc1ccc(NC(=S)NCCO)cc1:

conformer,shape,energy above the lowest (kcal/mol)
1,H15-N1-C2-C3 158°; C4-C5-N6-C7 -70°; C5-N6-C7-S8 175°; N6-C7-N9-C10 175°; C7-N9-C10-C11 -90°,0.00
2,H15-N1-C2-C3 26°; C4-C5-N6-C7 -119°; C5-N6-C7-S8 -180°; N6-C7-N9-C10 -170°; C7-N9-C10-C11 82°,0.63
3,H15-N1-C2-C3 26°; C4-C5-N6-C7 -63°; C5-N6-C7-S8 -179°; N6-C7-N9-C10 -173°; C7-N9-C10-C11 86°,0.81
4,H15-N1-C2-C3 26°; C4-C5-N6-C7 114°; C5-N6-C7-S8 -179°; N6-C7-N9-C10 -171°; C7-N9-C10-C11 88°,1.69
5,H15-N1-C2-C3 26°; C4-C5-N6-C7 -107°; C5-N6-C7-S8 177°; N6-C7-N9-C10 -180°; C7-N9-C10-C11 84°,1.90

CC(=O)CCC(=O)C[C@@H](O)c1ccncc1:

conformer,shape,energy above the lowest (kcal/mol)
1,C1-C2-C4-C5 178°; C2-C4-C5-C6 62°; C4-C5-C6-O7 41°; C5-C6-C8-C9 175°; C6-C8-C9-O10 61°; hydrogen bond O10-H···O7 2.07 Å,0.00
2,C1-C2-C4-C5 -173°; C2-C4-C5-C6 63°; C4-C5-C6-O7 24°; C5-C6-C8-C9 71°; C6-C8-C9-O10 59°; hydrogen bond O10-H···O3 1.95 Å,0.71
3,C1-C2-C4-C5 -173°; C2-C4-C5-C6 -177°; C4-C5-C6-O7 -1°; C5-C6-C8-C9 173°; C6-C8-C9-O10 62°; hydrogen bond O10-H···O7 2.07 Å,2.09
4,C1-C2-C4-C5 166°; C2-C4-C5-C6 -65°; C4-C5-C6-O7 -18°; C5-C6-C8-C9 159°; C6-C8-C9-O10 169°,2.45
5,C1-C2-C4-C5 173°; C2-C4-C5-C6 175°; C4-C5-C6-O7 -1°; C5-C6-C8-C9 -121°; C6-C8-C9-O10 -66°; hydrogen bond O10-H···O7 1.98 Å,2.56

C=C/C=N/OC(=O)CB(O)O:

conformer,shape,energy above the lowest (kcal/mol)
1,C1-C2-C3-N4 180°; C3-N4-O5-C6 -179°; N4-O5-C6-O7 2°; O5-C6-C8-B9 -152°; C6-C8-B9-O10 -18°; hydrogen bond O10-H···O7 1.93 Å,0.00
2,C1-C2-C3-N4 180°; C3-N4-O5-C6 180°; N4-O5-C6-O7 -178°; O5-C6-C8-B9 177°; C6-C8-B9-O10 -177°; hydrogen bond O11-H···O7 1.89 Å,3.57
3,C1-C2-C3-N4 180°; C3-N4-O5-C6 -179°; N4-O5-C6-O7 175°; O5-C6-C8-B9 59°; C6-C8-B9-O10 -149°,3.74
4,C1-C2-C3-N4 180°; C3-N4-O5-C6 179°; N4-O5-C6-O7 -3°; O5-C6-C8-B9 -89°; C6-C8-B9-O10 16°,7.34

19
C=C/C=N/OC(=O)CB(O)O conformer 1, 0.00 kcal/mol
C -0.7849 1.1252 4.5702
C -0.5097 1.4750 3.3096
C -0.4829 0.4992 2.2372
N -0.2216 0.8971 1.0494
O -0.2663 -0.2256 0.1869
C 0.0132 0.0911 -1.1070
O 0.2971 1.1974 -1.4835
C -0.1028 -1.1246 -1.9737
B 0.8263 -1.0889 -3.2604
O 1.3657 0.0533 -3.7438
O 1.0448 -2.2718 -3.8965
H -0.9938 0.0967 4.8315
H -0.8080 1.8562 5.3636
H -0.2998 2.5001 3.0371
H -0.6866 -0.5470 2.4511
H 0.0358 -2.0306 -1.3883
H -1.1393 -1.1513 -2.3263
H 1.1265 0.8009 -3.1773
H 1.5863 -2.1522 -4.6798

19
C=C/C=N/OC(=O)CB(O)O conformer 2, 3.57 kcal/mol
C 2.4186 3.3369 -1.6719
C 1.6810 2.5499 -0.8822
C 1.2243 1.2448 -1.3166
N 0.5225 0.5349 -0.5152
O 0.2051 -0.6827 -1.1536
C -0.5422 -1.5421 -0.4000
O -0.7970 -2.5990 -0.9180
C -0.9709 -1.1152 0.9712
B -1.9117 -2.1454 1.7462
O -2.4103 -1.8150 2.9734
O -2.2466 -3.3553 1.2613
H 2.7006 3.0236 -2.6678
H 2.7553 4.3066 -1.3393
H 1.3962 2.8584 0.1145
H 1.4775 0.8792 -2.3080
H -1.4398 -0.1324 0.8935
H -0.0652 -0.9232 1.5531
H -2.1456 -0.9467 3.2722
H -1.8520 -3.4776 0.3873

19
C=C/C=N/OC(=O)CB(O)O conformer 3, 3.74 kcal/mol
C -0.3062 -1.0590 -3.6205
C -0.1472 -0.9464 -2.2978
C -0.7527 0.1311 -1.5415
N -0.5701 0.1775 -0.2759
O -1.2248 1.2947 0.2594
C -1.0474 1.4256 1.6232
O -1.5041 2.4042 2.1327
C -0.3173 0.3167 2.3167
B 1.1472 0.0909 1.7590
O 1.7656 -1.1272 1.7386
O 1.8569 1.1811 1.3696
H -0.8978 -0.3444 -4.1763
H 0.1519 -1.8652 -4.1726
H 0.4447 -1.6587 -1.7388
H -1.3482 0.8876 -2.0452
H -0.8970 -0.6009 2.2091
H -0.2947 0.5885 3.3712
H 1.2013 -1.8474 2.0162
H 2.7399 0.9514 1.0730

19
C=C/C=N/OC(=O)CB(O)O conformer 4, 7.34 kcal/mol
C -1.5678 -4.2044 -0.6573
C -1.7447 -2.8965 -0.8699
C -0.6889 -1.9297 -0.6369
N -0.9292 -0.6934 -0.8634
O 0.2253 0.0539 -0.5643
C 0.0555 1.3996 -0.7926
O -0.9302 1.8906 -1.2523
C 1.2867 2.1271 -0.3533
B 1.2359 2.5566 1.1661
O 0.3165 1.9676 1.9786
O 2.1431 3.4925 1.5681
H -0.6217 -4.5899 -0.3018
H -2.3613 -4.9141 -0.8337
H -2.6872 -2.5032 -1.2257
H 0.2816 -2.2616 -0.2757
H 2.1671 1.4995 -0.4991
H 1.3975 3.0147 -0.9724
H 0.3136 2.2637 2.8894
H 2.1083 3.7271 2.4960